Calculated geometry (isolated molecules, Å, at the energy minimum):

14
C4H8N2
H 1.175 -3.343 0.625
C -0.787 0.450 -0.057
N 0.159 -1.736 -0.217
H -1.275 3.666 0.038
H -1.767 0.060 -0.302
C -0.591 1.757 0.188
N -1.571 2.727 0.234
H 1.293 -0.076 0.271
H -2.448 2.490 -0.196
H 2.241 -1.998 0.159
H 1.517 -3.058 -1.071
H 0.402 2.113 0.435
C 1.343 -2.563 -0.117
C 0.309 -0.491 0.011

Structure: C/N=C/C=C/N